Calculated geometry (isolated molecules, Å, at the energy minimum)

COc1ccc(/C=C\C(=O)Cc2ccco2)cc1, C15H14O3:

Rotational constants (GHz): 0.558, 0.400, 0.261

32
COc1ccc(/C=C\C(=O)Cc2ccco2)cc1
C 3.142 2.173 0.703
O 3.077 0.917 1.352
C 2.231 -0.002 0.822
C 1.475 0.199 -0.328
C 0.624 -0.811 -0.769
C 0.501 -2.014 -0.078
C -0.449 -3.042 -0.517
C -1.690 -2.808 -0.974
C -2.379 -1.490 -1.005
O -3.063 -1.178 -1.959
C -2.325 -0.602 0.230
C -1.958 0.809 -0.070
C -2.012 1.597 -1.173
C -1.454 2.861 -0.789
C -1.112 2.741 0.516
O -1.414 1.495 0.974
C 1.306 -2.213 1.053
C 2.153 -1.220 1.505
H 2.162 2.653 0.679
H 3.520 2.071 -0.315
H 3.830 2.775 1.286
H 1.527 1.123 -0.883
H 0.055 -0.656 -1.675
H -0.098 -4.068 -0.504
H -2.267 -3.618 -1.402
H -1.629 -0.998 0.967
H -3.328 -0.647 0.666
H -2.407 1.308 -2.130
H -1.334 3.737 -1.400
H -0.684 3.414 1.236
H 1.243 -3.148 1.595
H 2.759 -1.357 2.388

COc1ccc(CC(=O)/C=C/C(F)F)cc1, C12H12F2O2:

Rotational constants (GHz): 0.681, 0.281, 0.220

28
COc1ccc(CC(=O)/C=C/C(F)F)cc1
C 0.726 -4.475 -0.430
O 0.475 -3.705 0.730
C -0.072 -2.476 0.545
C -0.312 -1.738 1.706
C -0.866 -0.475 1.624
C -1.196 0.087 0.386
C -1.803 1.469 0.317
C -0.954 2.471 1.070
O -1.269 2.856 2.179
C 0.308 2.968 0.466
C 0.772 2.614 -0.732
C 2.038 3.175 -1.277
F 2.889 2.168 -1.603
F 1.780 3.856 -2.426
C -0.951 -0.657 -0.759
C -0.393 -1.934 -0.695
H 1.439 -3.976 -1.088
H -0.196 -4.676 -0.978
H 1.150 -5.411 -0.081
H -0.054 -2.175 2.660
H -1.046 0.088 2.531
H -1.917 1.774 -0.724
H -2.785 1.482 0.787
H 0.852 3.670 1.088
H 0.263 1.905 -1.371
H 2.548 3.846 -0.588
H -1.204 -0.247 -1.729
H -0.221 -2.483 -1.608

COc1ccc(CC(=O)/C=C\C(F)F)cc1, C12H12F2O2:

Rotational constants (GHz): 1.129, 0.198, 0.189

28
COc1ccc(CC(=O)/C=C\C(F)F)cc1
C 4.195 -2.276 -0.507
O 3.011 -2.445 -1.265
C 1.860 -1.976 -0.719
C 1.773 -1.362 0.528
C 0.537 -0.916 0.988
C -0.618 -1.072 0.229
C -1.938 -0.551 0.744
C -1.863 0.951 0.923
O -1.886 1.465 2.023
C -1.716 1.735 -0.335
C -1.914 3.051 -0.459
C -2.312 3.997 0.626
F -1.257 4.807 0.915
F -3.300 4.802 0.142
C -0.511 -1.689 -1.019
C 0.710 -2.139 -1.491
H 4.995 -2.695 -1.106
H 4.133 -2.808 0.443
H 4.394 -1.219 -0.320
H 2.647 -1.225 1.146
H 0.478 -0.435 1.956
H -2.192 -0.986 1.709
H -2.729 -0.789 0.031
H -1.449 1.167 -1.217
H -1.798 3.524 -1.426
H -2.652 3.532 1.543
H -1.397 -1.825 -1.626
H 0.796 -2.620 -2.455

COc1ccc(CC(=O)/C=C\C2CCC2)cc1, C15H18O2:

Rotational constants (GHz): 1.013, 0.179, 0.169

35
COc1ccc(CC(=O)/C=C\C2CCC2)cc1
C -2.002 3.265 -4.320
O -2.602 3.267 -3.039
C -1.820 2.892 -1.993
C -0.487 2.504 -2.104
C 0.221 2.143 -0.960
C -0.373 2.163 0.297
C 0.415 1.750 1.516
C 0.837 0.297 1.392
O 1.997 -0.003 1.173
C -0.251 -0.698 1.511
C -0.066 -2.018 1.672
C 1.228 -2.746 1.733
C 1.251 -4.177 2.315
C 2.281 -4.555 1.230
C 1.786 -3.343 0.411
C -1.712 2.550 0.388
C -2.431 2.912 -0.739
H -1.158 3.956 -4.361
H -2.771 3.592 -5.011
H -1.665 2.265 -4.597
H 0.009 2.479 -3.062
H 1.255 1.837 -1.054
H 1.320 2.347 1.621
H -0.199 1.877 2.409
H -1.260 -0.307 1.484
H -0.957 -2.635 1.749
H 2.001 -2.128 2.184
H 0.297 -4.678 2.139
H 1.530 -4.297 3.360
H 2.205 -5.541 0.777
H 3.299 -4.401 1.583
H 0.974 -3.625 -0.259
H 2.509 -2.737 -0.128
H -2.197 2.573 1.355
H -3.465 3.217 -0.671

COc1ccc(CC(=O)/C=C/OC(C)=O)cc1, C13H14O4:

Rotational constants (GHz): 0.547, 0.279, 0.203

31
COc1ccc(CC(=O)/C=C/OC(C)=O)cc1
C -0.970 -1.238 4.453
O 0.084 -1.807 3.701
C -0.026 -1.743 2.347
C 1.021 -2.324 1.626
C 1.002 -2.312 0.244
C -0.057 -1.722 -0.456
C -0.056 -1.712 -1.966
C 1.209 -1.074 -2.512
O 2.113 -1.766 -2.943
C 1.361 0.391 -2.483
C 0.420 1.201 -1.999
O 0.625 2.554 -1.991
C -0.379 3.327 -1.464
C 0.006 4.769 -1.519
O -1.400 2.873 -1.033
C -1.088 -1.149 0.273
C -1.086 -1.153 1.669
H -1.919 -1.731 4.237
H -1.064 -0.169 4.254
H -0.710 -1.390 5.495
H 1.835 -2.778 2.172
H 1.819 -2.761 -0.306
H -0.076 -2.728 -2.357
H -0.940 -1.188 -2.332
H 2.292 0.785 -2.866
H -0.523 0.883 -1.582
H 0.936 4.917 -0.975
H 0.181 5.057 -2.554
H -0.785 5.371 -1.089
H -1.919 -0.686 -0.243
H -1.906 -0.696 2.200

COc1ccc(CC(=O)/C=C\OC(C)=O)cc1, C13H14O4:

Rotational constants (GHz): 0.574, 0.330, 0.248

31
COc1ccc(CC(=O)/C=C\OC(C)=O)cc1
C -0.204 0.002 -4.576
O 0.667 0.562 -3.613
C 0.663 -0.008 -2.379
C 1.535 0.557 -1.445
C 1.595 0.050 -0.159
C 0.799 -1.029 0.234
C 0.903 -1.583 1.636
C -0.404 -2.174 2.119
O -0.548 -3.382 2.174
C -1.541 -1.312 2.501
C -1.637 0.021 2.519
O -0.603 0.843 2.167
C -0.879 2.191 2.114
C 0.332 2.939 1.662
O -1.948 2.652 2.386
C -0.054 -1.587 -0.709
C -0.133 -1.085 -2.009
H 0.037 -1.046 -4.764
H -1.245 0.083 -4.261
H -0.055 0.576 -5.485
H 2.154 1.389 -1.752
H 2.272 0.499 0.556
H 1.223 -0.790 2.312
H 1.634 -2.391 1.673
H -2.422 -1.859 2.804
H -2.540 0.536 2.809
H 0.572 2.636 0.644
H 1.181 2.685 2.292
H 0.132 4.004 1.702
H -0.673 -2.434 -0.441
H -0.813 -1.545 -2.710